Bond lengths and angles of C[Si](C)(C)[C@H]1C=C[C@@H](S)C=C1 (calculated, isolated molecules, atoms numbered as in the SMILES, hydrogens last)

bond     length (Å)
C1-Si2   1.868
Si2-C3   1.868
Si2-C4   1.865
Si2-C5   1.904
C5-C6    1.493
C6=C7    1.336
C7-C8    1.494
C8-S9    1.841
C8-C10   1.494
C10=C11  1.336
C11-C5   1.493

angle       value (degrees)
C1-Si2-C3   109.8
C1-Si2-C4   110.3
C1-Si2-C5   108.5
C3-Si2-C4   110.4
C3-Si2-C5   108.4
C4-Si2-C5   109.3
Si2-C5-C6   110.7
Si2-C5-C11  110.5
C6-C5-C11   112.2
C5-C6-C7    123.7
C6-C7-C8    123.1
C7-C8-S9    111.3
C7-C8-C10   112.8
S9-C8-C10   111.3